Bond lengths and angles (computed, isolated molecules, atoms numbered as in the SMILES, hydrogens last):

CO[C@H]1C[C@H]2C[C@]3(SC)CC[C@H]3[C@H](C)[C@@H]2[C@H]1C#N

| bond | length (Å) |
| --- | --- |
| C1-O2 | 1.417 |
| O2-C3 | 1.408 |
| C3-C4 | 1.537 |
| C4-C5 | 1.525 |
| C5-C6 | 1.546 |
| C6-C7 | 1.528 |
| C7-S8 | 1.826 |
| S8-C9 | 1.799 |
| C7-C10 | 1.555 |
| C10-C11 | 1.555 |
| C11-C12 | 1.541 |
| C12-C13 | 1.518 |
| C13-C14 | 1.524 |
| C13-C15 | 1.556 |
| C15-C16 | 1.534 |
| C16-C17 | 1.458 |
| C17#N18 | 1.157 |
| C16-C3 | 1.563 |
| C15-C5 | 1.544 |
| C12-C7 | 1.536 |
| C1-H19 | 1.094 |
| C1-H20 | 1.090 |
| C1-H21 | 1.086 |
| C3-H22 | 1.094 |
| C4-H23 | 1.091 |
| C4-H24 | 1.089 |
| C5-H25 | 1.096 |
| C6-H26 | 1.091 |
| C6-H27 | 1.093 |
| C9-H28 | 1.088 |
| C9-H29 | 1.088 |
| C9-H30 | 1.087 |
| C10-H31 | 1.091 |
| C10-H32 | 1.087 |
| C11-H33 | 1.087 |
| C11-H34 | 1.087 |
| C12-H35 | 1.097 |
| C13-H36 | 1.093 |
| C14-H37 | 1.092 |
| C14-H38 | 1.090 |
| C14-H39 | 1.090 |
| C15-H40 | 1.092 |
| C16-H41 | 1.092 |

| angle | value (degrees) |
| --- | --- |
| C1-O2-C3 | 113.7 |
| O2-C3-C4 | 108.3 |
| O2-C3-C16 | 113.7 |
| C4-C3-C16 | 104.3 |
| C3-C4-C5 | 106.7 |
| C4-C5-C6 | 115.5 |
| C4-C5-C15 | 102.0 |
| C6-C5-C15 | 114.7 |
| C5-C6-C7 | 108.2 |
| C6-C7-S8 | 111.6 |
| C6-C7-C10 | 126.3 |
| C6-C7-C12 | 110.3 |
| S8-C7-C10 | 109.1 |
| S8-C7-C12 | 110.0 |

N[C@H]1CCC[C@H]1S[C@H]1C[C@H]2CC[C@H]2CCO1

| bond | length (Å) |
| --- | --- |
| N1-C2 | 1.458 |
| C2-C3 | 1.526 |
| C3-C4 | 1.543 |
| C4-C5 | 1.547 |
| C5-C6 | 1.535 |
| C6-S7 | 1.804 |
| S7-C8 | 1.824 |
| C8-C9 | 1.522 |
| C9-C10 | 1.522 |
| C10-C11 | 1.550 |
| C11-C12 | 1.544 |
| C12-C13 | 1.542 |
| C13-C14 | 1.523 |
| C14-C15 | 1.515 |
| C15-O16 | 1.424 |
| C6-C2 | 1.544 |
| O16-C8 | 1.405 |
| C13-C10 | 1.561 |
| N1-H17 | 1.014 |
| N1-H18 | 1.013 |
| C2-H19 | 1.088 |
| C3-H20 | 1.090 |
| C3-H21 | 1.088 |
| C4-H22 | 1.089 |
| C4-H23 | 1.088 |
| C5-H24 | 1.088 |
| C5-H25 | 1.091 |
| C6-H26 | 1.094 |
| C8-H27 | 1.090 |
| C9-H28 | 1.092 |
| C9-H29 | 1.093 |
| C10-H30 | 1.091 |
| C11-H31 | 1.089 |
| C11-H32 | 1.089 |
| C12-H33 | 1.090 |
| C12-H34 | 1.088 |
| C13-H35 | 1.092 |
| C14-H36 | 1.091 |
| C14-H37 | 1.094 |
| C15-H38 | 1.090 |
| C15-H39 | 1.092 |

| angle | value (degrees) |
| --- | --- |
| N1-C2-C3 | 110.1 |
| N1-C2-C6 | 114.9 |
| C3-C2-C6 | 100.9 |
| C2-C3-C4 | 105.0 |
| C3-C4-C5 | 105.7 |
| C4-C5-C6 | 105.0 |
| C5-C6-S7 | 110.5 |
| C5-C6-C2 | 103.9 |
| S7-C6-C2 | 116.7 |
| C6-S7-C8 | 100.6 |
| S7-C8-C9 | 107.1 |
| S7-C8-O16 | 113.1 |
| C9-C8-O16 | 114.0 |
| C8-C9-C10 | 114.6 |

N[C@H]1CCC[C@H]1S[C@H]1C[C@@H]2CC[C@H]2CCO1

| bond | length (Å) |
| --- | --- |
| N1-C2 | 1.462 |
| C2-C3 | 1.526 |
| C3-C4 | 1.542 |
| C4-C5 | 1.548 |
| C5-C6 | 1.533 |
| C6-S7 | 1.805 |
| S7-C8 | 1.803 |
| C8-C9 | 1.532 |
| C9-C10 | 1.515 |
| C10-C11 | 1.543 |
| C11-C12 | 1.547 |
| C12-C13 | 1.544 |
| C13-C14 | 1.512 |
| C14-C15 | 1.523 |
| C15-O16 | 1.425 |
| C6-C2 | 1.530 |
| O16-C8 | 1.418 |
| C13-C10 | 1.542 |
| N1-H17 | 1.011 |
| N1-H18 | 1.012 |
| C2-H19 | 1.095 |
| C3-H20 | 1.090 |
| C3-H21 | 1.091 |
| C4-H22 | 1.087 |
| C4-H23 | 1.089 |
| C5-H24 | 1.089 |
| C5-H25 | 1.088 |
| C6-H26 | 1.091 |
| C8-H27 | 1.094 |
| C9-H28 | 1.092 |
| C9-H29 | 1.092 |
| C10-H30 | 1.092 |
| C11-H31 | 1.088 |
| C11-H32 | 1.091 |
| C12-H33 | 1.088 |
| C12-H34 | 1.090 |
| C13-H35 | 1.096 |
| C14-H36 | 1.093 |
| C14-H37 | 1.094 |
| C15-H38 | 1.089 |
| C15-H39 | 1.096 |

| angle | value (degrees) |
| --- | --- |
| N1-C2-C3 | 108.5 |
| N1-C2-C6 | 110.1 |
| C3-C2-C6 | 100.9 |
| C2-C3-C4 | 104.6 |
| C3-C4-C5 | 105.7 |
| C4-C5-C6 | 104.6 |
| C5-C6-S7 | 116.8 |
| C5-C6-C2 | 103.9 |
| S7-C6-C2 | 112.0 |
| C6-S7-C8 | 99.8 |
| S7-C8-C9 | 108.0 |
| S7-C8-O16 | 109.6 |
| C9-C8-O16 | 113.2 |
| C8-C9-C10 | 110.1 |